## Calculated geometry of CC(=O)N[C@@H]1CNC[C@H]1[Si](C)(C)C, C9H20N2OSi (isolated molecules, Å, at the energy minimum)

Rotational constants (GHz): 0.901, 0.505, 0.389

33
CC(=O)N[C@@H]1CNC[C@H]1[Si](C)(C)C C9H20N2OSi
H -1.93 -0.43 -3.24
C -0.36 -2.39 -1.14
H -0.72 -2.96 -1.99
C -3.11 -1.29 -0.33
H -3.09 -1.85 0.60
N 1.87 0.51 0.99
H -0.45 0.42 -2.81
H -3.61 -1.90 -1.08
H 1.81 0.93 1.90
H -2.02 1.07 -2.32
H 3.62 -0.04 2.73
H -1.95 1.18 1.86
C -1.39 1.39 0.95
C 2.78 -0.47 0.76
H -3.71 -0.39 -0.17
N -0.37 2.42 1.20
H 1.16 0.45 -0.92
H 0.69 -2.15 -1.30
Si -1.37 -0.85 -0.87
H 0.02 2.57 -0.90
O 2.83 -1.11 -0.28
H -0.41 -3.04 -0.26
C 0.81 0.80 0.05
H -0.36 -0.48 1.32
C 3.77 -0.70 1.88
C -0.56 0.18 0.47
C 0.52 2.30 0.05
H 1.42 2.90 0.16
C -1.45 0.15 -2.45
H 3.68 -1.74 2.21
H -0.78 3.35 1.26
H -2.10 1.71 0.18
H 4.78 -0.56 1.49